Interaction energies (computed, gas phase, molecules kept rigid in the shapes that they have in contact, zero with the same shapes far apart, ±0.4 kJ/mol):

C#CC and c1ccncc1, C···N

distance (Å): energy (kJ/mol)
2.86: -5
3.06: -13
3.26: -15
3.46: -14
3.66: -12
3.96: -9
4.26: -7
4.76: -4
5.26: -2
6.26: -1
7.26: 0
9.26: 0

C/N=C/F and CNC(C)=O, N···H

1.73: -11
1.93: -24
2.13: -26
2.33: -25
2.53: -22
2.83: -17
3.13: -13
3.63: -9
4.13: -6
5.13: -3
6.13: -2
8.13: -1

C/N=C/OC and CC#N, N···C

2.98: -7
3.18: -15
3.38: -17
3.58: -16
3.78: -14
4.08: -11
4.38: -8
4.88: -5
5.38: -3
6.38: -1
7.38: -1
9.38: 0